Calculated geometry and vibrations (gas phase, Å, at the energy minimum)

CCO[C@@H](O)CN(C(C)=O)[C@]1(C)CCC[C@H](F)C1, C13H24FNO3:

42
CCO[C@@H](O)CN(C(C)=O)[C@]1(C)CCC[C@H](F)C1 C13H24FNO3
C 1.406 -0.797 1.690
C 0.966 -0.304 -1.279
H -2.988 0.391 2.592
H -2.802 -3.439 -0.939
H 2.925 1.710 -0.999
H -0.792 1.729 -0.563
C 2.582 1.254 -0.073
H -0.656 1.060 -3.043
O -2.977 0.512 1.638
C -2.619 -2.290 0.860
C -1.798 -0.084 1.153
H 2.307 0.454 -2.792
O -1.699 -1.422 1.529
H 2.649 2.003 0.716
H 1.067 -0.400 3.792
C 0.568 2.498 -2.000
C -0.573 0.641 1.705
C 0.266 1.993 -0.590
H -1.866 0.013 0.067
F 0.992 -0.829 -3.575
O 2.343 -1.335 1.120
C 1.251 0.207 -2.675
C 0.386 1.391 -3.033
H 1.776 -1.972 3.388
H -0.730 1.707 1.574
H 1.612 -1.147 -1.050
H 0.046 -1.679 3.120
H -3.597 -1.808 0.810
N 0.694 0.237 1.124
C 1.130 0.781 -0.199
H -2.093 -1.853 -1.200
H 1.580 2.899 -2.057
H -0.103 3.327 -2.226
H 3.242 0.427 0.166
H -0.550 0.459 2.777
H -1.131 -3.129 -0.447
H 0.419 2.800 0.131
H -2.705 -3.161 1.506
C 1.037 -1.235 3.092
H -0.068 -0.659 -1.264
C -2.128 -2.697 -0.513
H 0.630 1.744 -4.035

Harmonic vibrations (cm^-1): 30, 39, 61, 69, 94, 118, 129, 141, 144, 180, 214, 217, 226, 244, 273, 284, 309, 323, 334, 346, 362, 376, 406, 410, 437, 459, 475, 505, 518, 543, 574, 588, 614, 659, 741, 800, 811, 833, 845, 880, 908, 927, 944, 954, 966, 1002, 1013, 1019, 1057, 1061, 1067, 1075, 1079, 1101, 1107, 1120, 1150, 1155, 1162, 1200, 1210, 1221, 1229, 1256, 1277, 1298, 1310, 1318, 1329, 1340, 1351, 1376, 1381, 1385, 1388, 1398, 1406, 1412, 1414, 1421, 1424, 1433, 1442, 1482, 1491, 1492, 1497, 1498, 1502, 1504, 1506, 1516, 1522, 1524, 1531, 1717, 3033, 3037, 3044, 3047, 3051, 3052, 3055, 3056, 3060, 3063, 3086, 3095, 3102, 3103, 3106, 3122, 3128, 3135, 3138, 3140, 3153, 3174, 3174, 3805
Zero-point energy: 971.6 kJ/mol
Entropy at 298.15 K (vibrations below 60 cm^-1 counted as 60): 586.4 J/(mol K)
Rotational constants (GHz): 0.499, 0.316, 0.280

CCO[C@@H](O)Cc1[nH]cc2c1CC[C@@H]2OC, C12H19NO3:

35
CCO[C@@H](O)Cc1[nH]cc2c1CC[C@@H]2OC C12H19NO3
O -0.381 1.417 2.504
H -1.545 1.421 0.149
C 0.939 -0.996 -3.113
H 1.309 -0.275 -3.850
C -0.694 2.630 3.187
H -1.902 -1.164 1.146
C -1.145 2.378 4.611
H -1.446 3.179 2.619
H -1.310 3.326 5.122
H 0.224 3.215 3.179
H -2.078 1.817 4.643
C -0.110 -0.465 0.288
C -1.031 -0.586 1.454
C -1.508 0.771 1.952
H 3.508 -3.012 -3.308
C 3.044 -2.049 -3.114
C -0.552 -1.317 -3.306
H -0.678 -2.108 -4.043
C 0.961 -0.491 -1.702
H -0.555 -1.108 2.285
C -1.116 -1.680 -1.911
H -1.026 -2.752 -1.726
N 1.098 0.199 0.386
C 1.754 0.200 -0.819
O -2.096 1.528 0.934
H -1.054 -0.420 -3.671
H 1.345 0.742 1.194
H -2.168 -1.413 -1.817
H 2.702 0.695 -0.931
H 3.435 -1.313 -3.824
O 1.656 -2.217 -3.274
H -0.387 1.818 5.155
C -0.205 -0.900 -1.011
H -2.283 0.658 2.713
H 3.293 -1.727 -2.099

Harmonic vibrations (cm^-1): 22, 38, 56, 63, 91, 118, 124, 131, 183, 213, 218, 240, 272, 295, 310, 362, 400, 434, 442, 451, 504, 560, 573, 592, 631, 652, 680, 744, 762, 775, 802, 810, 854, 876, 918, 931, 944, 946, 1012, 1026, 1049, 1078, 1092, 1095, 1116, 1135, 1145, 1172, 1184, 1186, 1202, 1220, 1230, 1236, 1259, 1281, 1312, 1313, 1331, 1341, 1342, 1370, 1374, 1389, 1410, 1422, 1437, 1452, 1473, 1475, 1477, 1488, 1496, 1498, 1500, 1506, 1521, 1524, 1573, 1658, 2988, 3007, 3044, 3049, 3052, 3052, 3057, 3061, 3065, 3094, 3103, 3116, 3122, 3125, 3133, 3134, 3258, 3650, 3749
Zero-point energy: 797.2 kJ/mol
Entropy at 298.15 K (vibrations below 60 cm^-1 counted as 60): 539.2 J/(mol K)
Rotational constants (GHz): 1.394, 0.243, 0.222

CCO[C@@H](O)Cc1[nH]cc2c1CC[C@H]2OC, C12H19NO3:

35
CCO[C@@H](O)Cc1[nH]cc2c1CC[C@H]2OC C12H19NO3
H -2.882 0.628 0.355
C 1.167 -2.541 -1.865
C 0.470 -1.688 0.615
H -2.144 3.024 0.434
H -1.652 2.020 4.460
O -1.267 1.863 1.875
H -1.748 3.721 2.620
H -1.443 -0.830 -3.193
H 4.341 -1.808 -1.568
C -0.748 2.507 4.098
O 2.440 -2.001 -2.212
H 3.122 -1.674 -0.281
C 0.500 -1.786 -0.754
C -0.438 -0.887 -2.777
H 0.280 1.868 -0.272
C -0.936 2.988 2.681
H 0.074 1.796 4.152
C -1.980 0.945 -0.172
C 3.397 -2.200 -1.200
C -1.440 2.191 0.514
H 3.514 -3.266 -0.973
O -0.256 2.645 -0.073
H 0.153 -0.087 -3.225
N -0.429 -0.698 0.921
C -0.395 -0.822 -1.279
H -0.028 3.457 2.299
C -0.968 -0.150 -0.227
H -0.520 3.345 4.754
H -2.258 1.207 -1.191
H 0.753 -2.316 -3.988
C 0.217 -2.265 -3.042
H 0.986 -2.225 1.392
H 1.284 -3.612 -1.668
H -0.558 -3.032 -3.041
H -0.607 -0.318 1.834

Harmonic vibrations (cm^-1): 22, 45, 53, 77, 97, 111, 122, 143, 162, 204, 236, 245, 260, 268, 304, 362, 396, 418, 431, 447, 497, 560, 584, 593, 640, 649, 682, 723, 770, 786, 805, 823, 856, 882, 917, 942, 947, 949, 1022, 1029, 1053, 1078, 1095, 1105, 1135, 1144, 1153, 1172, 1185, 1188, 1192, 1220, 1231, 1237, 1259, 1281, 1306, 1313, 1313, 1341, 1342, 1370, 1371, 1376, 1408, 1436, 1444, 1452, 1473, 1475, 1477, 1489, 1495, 1497, 1500, 1510, 1521, 1538, 1573, 1657, 2988, 3007, 3010, 3039, 3047, 3048, 3050, 3054, 3060, 3075, 3093, 3114, 3123, 3128, 3132, 3134, 3258, 3650, 3750
Zero-point energy: 796.9 kJ/mol
Entropy at 298.15 K (vibrations below 60 cm^-1 counted as 60): 539.3 J/(mol K)
Rotational constants (GHz): 1.042, 0.270, 0.246